# Computed geometry (gas phase, Å, at the energy minimum)

34
C13H19NO
H -1.6477 4.4057 -1.7745
C -1.1769 3.4293 -1.8792
H 2.7993 -0.0900 0.0257
C 0.9862 -2.4492 1.3237
H -2.2822 -0.7035 -0.4061
C 1.3230 -2.7407 3.6948
C 1.9161 -1.4817 3.7537
H 2.5022 0.2615 2.6535
H 2.2775 -1.0966 4.6970
H -1.0257 1.0720 -3.2757
H 1.8094 -1.6966 -1.5908
C -1.6376 0.9869 -2.3765
H 0.3976 -4.1963 2.4204
C 1.5797 -1.1909 1.3714
H -0.8796 -0.3494 0.6184
H 0.6140 -2.8286 0.3817
O -0.4023 3.2251 -0.7120
N -0.7683 0.4844 -1.3065
H -2.8739 2.6324 -2.9140
H 1.2231 -3.3375 4.5903
C 0.8602 -3.2208 2.4776
H -2.8744 2.3147 -1.1888
H -2.4379 0.2619 -2.5875
C -1.5422 0.0614 -0.1378
H -0.1317 -0.9703 -2.7291
H -2.0590 0.9180 0.2886
H 1.2394 0.6394 0.3252
C 1.7362 -0.3159 0.1430
C 0.1228 -0.5147 -1.7759
H -0.5337 3.4660 -2.7676
C -2.2352 2.3545 -2.0720
C 1.2300 -0.9031 -1.1360
H -0.1507 2.2903 -0.7375
C 2.0427 -0.7177 2.6021

Structure: CN(/C=C\Cc1ccccc1)CCCO